**Computed geometry and vibrations (gas phase, Å, at the energy minimum)**

CCN1CCC(Cl)CC1, C7H14ClN

23
CCN1CCC(Cl)CC1
H 0.1341 -0.9135 -3.8102
H -1.8766 0.6649 1.5476
H 0.4814 1.8930 0.0329
H 1.0446 0.6469 -2.0692
C 0.3358 -0.9682 1.6107
C 0.0527 0.1757 -1.9628
H -1.2039 1.8729 -0.4988
C 0.1053 0.3675 2.2856
H 1.7049 -0.2276 0.1098
N -0.2879 0.0104 -0.5549
H -1.0373 2.1625 1.9657
Cl -0.4349 0.1248 3.9790
H 0.8060 -1.8062 -2.4572
C 0.7311 -0.7490 0.1569
H -0.6736 0.8699 -2.3872
C -0.9148 1.1780 1.5151
C 0.0110 -1.1227 -2.7484
H 1.1134 -1.5259 2.1317
H -0.5859 -1.5496 1.6518
H 1.0429 0.9186 2.3595
H 0.8571 -1.7154 -0.3261
C -0.4600 1.3146 0.0695
H -0.9454 -1.6216 -2.6008

Harmonic vibrations (cm^-1): 67, 100, 187, 206, 242, 275, 282, 324, 388, 437, 456, 490, 562, 772, 792, 819, 830, 902, 948, 960, 1004, 1038, 1055, 1103, 1119, 1142, 1155, 1177, 1183, 1226, 1253, 1280, 1303, 1321, 1336, 1345, 1374, 1387, 1394, 1400, 1419, 1436, 1481, 1494, 1496, 1502, 1503, 1510, 1522, 2898, 2902, 2923, 3047, 3055, 3056, 3066, 3072, 3081, 3106, 3109, 3114, 3123, 3131
Zero-point energy: 542.4 kJ/mol
Entropy at 298.15 K (vibrations below 60 cm^-1 counted as 60): 396.8 J/(mol K)
Rotational constants (GHz): 3.817, 0.650, 0.585

CC(=O)N[C@@]1(C)S[C@@H](N(C)C)[C@@H](CN)[C@](Cl)(NP(C)C)[C@@H]1C(=O)O, C14H28ClN4O3PS

52
CC(=O)N[C@@]1(C)S[C@@H](N(C)C)[C@@H](CN)[C@](Cl)(NP(C)C)[C@@H]1C(=O)O
H 1.4729 -1.5789 -0.6321
H -4.4778 0.1095 2.2578
H 4.0912 -0.3474 -0.7521
O 3.3135 1.7712 -0.9684
H -0.4488 -4.8910 -0.4350
H -2.8440 0.4645 2.8249
C -3.8943 -0.3792 -0.2166
H 0.9571 -3.9743 0.1373
C 0.9459 0.9614 1.2107
H -0.6631 -3.6190 0.7727
H -0.8110 2.3775 -1.5696
C 2.6388 0.8216 -0.6805
C -1.6562 1.6920 -1.5635
H -3.0773 1.1502 -2.9381
H -1.7649 -0.4516 -1.5372
H 1.7724 -3.5023 -2.2587
N 1.6648 2.1172 1.7412
H 0.8500 -2.6681 -3.5283
N -3.0730 0.3551 0.7377
H -4.9332 -0.2931 0.0940
H 4.2595 3.4791 3.1229
Cl 0.7098 0.2783 -2.9204
C 1.2899 -0.3077 1.9845
C 0.7800 -3.3586 -2.6904
H -1.3233 -0.8179 0.8493
H -2.3951 2.1272 -0.8917
O 3.1397 -0.4290 -0.6036
N 0.4882 -1.3925 -0.7766
C 0.2493 -0.0444 -1.1013
S -0.7987 1.4302 1.5189
H -3.8097 0.0440 -1.2135
N -2.2178 1.6812 -2.9067
C -1.6466 0.1718 0.4974
H 0.9006 1.9240 -0.6793
H 4.0329 3.8989 1.4250
C -3.4212 -0.0830 2.0855
H 2.7467 4.2506 2.5931
C 3.5283 3.5441 2.3230
H 2.2869 -0.6625 1.7473
C -1.2412 0.3236 -0.9753
O 3.7225 1.1802 2.0470
H 1.2154 3.0057 1.5878
H 0.4127 -4.3178 -3.0571
H 1.2450 -0.0780 3.0468
H -1.5732 1.2495 -3.5539
H 0.5660 -1.0844 1.7582
C -0.1028 -3.9081 -0.1151
P -0.4042 -2.7010 -1.4566
H -3.2340 -1.1588 2.2253
C 3.0028 2.1604 2.0347
C 1.1626 0.9264 -0.3347
H -3.6341 -1.4468 -0.2665

Harmonic vibrations (cm^-1): 30, 44, 49, 57, 62, 68, 80, 84, 90, 108, 120, 129, 138, 160, 166, 185, 193, 197, 205, 211, 225, 229, 235, 242, 253, 255, 272, 278, 282, 292, 297, 303, 336, 342, 356, 368, 383, 397, 409, 449, 479, 494, 514, 528, 537, 596, 608, 623, 634, 648, 683, 698, 714, 721, 742, 749, 773, 811, 832, 849, 854, 876, 884, 893, 918, 935, 969, 969, 974, 989, 1001, 1036, 1058, 1061, 1068, 1096, 1108, 1125, 1131, 1139, 1174, 1177, 1182, 1199, 1217, 1236, 1250, 1257, 1281, 1297, 1316, 1321, 1328, 1331, 1342, 1363, 1366, 1384, 1402, 1409, 1416, 1423, 1444, 1460, 1463, 1468, 1475, 1476, 1478, 1486, 1487, 1494, 1496, 1496, 1500, 1503, 1511, 1520, 1532, 1663, 1758, 1816, 2944, 2958, 2966, 3022, 3024, 3055, 3065, 3072, 3073, 3094, 3099, 3108, 3110, 3111, 3118, 3128, 3135, 3140, 3144, 3148, 3153, 3161, 3177, 3514, 3522, 3598, 3602, 3758
Zero-point energy: 1137.0 kJ/mol
Entropy at 298.15 K (vibrations below 60 cm^-1 counted as 60): 768.0 J/(mol K)
Rotational constants (GHz): 0.242, 0.175, 0.145

CC(=O)N[C@@]1(C)S[C@@H](N(C)C)[C@@H](CN)[C@](Cl)(NP(C)C)[C@H]1C(=O)O, C14H28ClN4O3PS

52
CC(=O)N[C@@]1(C)S[C@@H](N(C)C)[C@@H](CN)[C@](Cl)(NP(C)C)[C@H]1C(=O)O
H -0.0739 -1.2029 -4.4610
H 0.6497 -2.0118 4.2994
C 3.9753 2.1494 0.0548
H 0.6734 -0.3065 3.8029
C -3.9319 0.5509 -3.7955
S -1.8560 -0.8536 0.4207
H 3.5845 2.9835 -0.5316
C -2.8088 1.0030 -2.8947
H -1.8054 -0.4392 3.5622
P 2.6760 1.3803 1.0919
H 2.3873 -3.3853 1.0712
N -2.5906 0.1974 -1.8101
H 1.1693 2.6504 2.5060
H -0.1762 0.2729 1.6838
C -0.2918 -0.9247 -2.6338
H 4.3935 1.4036 -0.6173
C -0.2912 -0.7709 1.3575
O -2.1764 2.0211 -3.1070
C -1.6317 -1.4830 3.2621
H 0.9369 -3.5140 1.8184
C 2.0384 2.8945 1.8968
N 1.3871 1.1740 -0.0351
H 0.0797 1.0752 -2.1400
H 1.3199 -2.7477 -0.9613
C 0.8893 -1.1611 0.4481
O -0.7007 -2.0407 -2.4536
H 1.8015 -1.0638 1.0403
H 1.7587 3.6548 1.1649
H 2.8104 3.3040 2.5483
H 1.6816 -1.4997 2.9669
Cl 2.4872 -0.6137 -1.7249
H -3.6432 0.7390 -4.8252
H -1.3648 2.5588 -0.9896
H -1.5817 -2.0982 4.1582
H -2.4778 -1.8172 2.6688
O 0.0312 -0.4594 -3.8530
H 4.7697 2.5192 0.7043
H -4.1833 -0.4996 -3.6667
C 0.7174 -1.3451 3.4418
H -0.9383 1.8973 0.6006
H -4.8134 1.1504 -3.5743
C -1.6051 1.7994 -0.2496
H -2.6301 1.9440 0.0853
N 1.4061 -3.5855 0.9258
C -0.1346 0.1618 -1.5821
N -0.3813 -1.6472 2.5272
H -2.9699 -0.7351 -1.8489
H -0.2217 -2.9129 -0.1659
C 1.0579 -0.0742 -0.6314
C -1.4975 0.4018 -0.8599
C 0.8159 -2.6342 -0.0070
H 1.2791 1.9407 -0.6886

Harmonic vibrations (cm^-1): 30, 32, 41, 48, 57, 60, 65, 80, 83, 89, 105, 134, 145, 162, 167, 178, 194, 199, 212, 218, 226, 228, 242, 249, 261, 263, 274, 280, 296, 296, 303, 315, 335, 347, 376, 380, 393, 405, 411, 474, 484, 487, 500, 527, 557, 580, 596, 617, 624, 646, 689, 697, 720, 729, 753, 769, 776, 807, 832, 847, 870, 883, 890, 909, 922, 935, 957, 970, 987, 993, 1012, 1040, 1055, 1059, 1066, 1099, 1106, 1115, 1120, 1152, 1159, 1167, 1175, 1182, 1202, 1208, 1240, 1273, 1283, 1299, 1300, 1309, 1317, 1331, 1334, 1347, 1371, 1403, 1405, 1412, 1417, 1425, 1445, 1456, 1460, 1463, 1473, 1476, 1476, 1482, 1485, 1490, 1492, 1497, 1499, 1509, 1511, 1514, 1528, 1657, 1750, 1815, 2950, 2957, 2958, 3021, 3022, 3057, 3057, 3062, 3070, 3093, 3095, 3107, 3107, 3110, 3127, 3136, 3142, 3142, 3145, 3149, 3157, 3159, 3164, 3499, 3506, 3593, 3602, 3761
Zero-point energy: 1136.5 kJ/mol
Entropy at 298.15 K (vibrations below 60 cm^-1 counted as 60): 770.5 J/(mol K)
Rotational constants (GHz): 0.244, 0.171, 0.149

CC(=O)N[C@@]1(C)S[C@@H](N(C)C)[C@H](CN)[C@@](Cl)(NP(C)C)[C@H]1C(=O)O, C14H28ClN4O3PS

52
CC(=O)N[C@@]1(C)S[C@@H](N(C)C)[C@H](CN)[C@@](Cl)(NP(C)C)[C@H]1C(=O)O
H -0.3447 3.4491 2.0454
C 0.8185 -1.7772 -0.3135
S 1.8458 -1.0800 1.0219
C 0.5530 -0.1876 1.9932
H -0.6163 -3.3816 -0.5499
H 0.0746 2.5388 3.3328
H -2.1167 1.8657 1.5483
H 1.9367 1.5060 -2.0708
N 1.1504 0.4088 3.1666
N -1.5399 1.2073 -0.8431
N -0.6968 2.7947 2.7321
C 1.4833 -2.8134 -2.4855
H -0.1548 -0.9393 2.3458
H 2.5037 -2.0769 -4.1832
C 0.0759 -3.0099 0.2003
O 0.5208 0.1280 -3.1213
H -1.2847 2.0108 -3.6908
O 0.3722 -3.2471 -2.7148
N 1.8100 -2.1792 -1.3143
H 1.7547 -0.0423 5.1049
C -4.2083 1.4612 -1.3977
H -4.9828 1.4566 -2.1653
H 0.8164 -3.7767 0.4195
C 2.6117 -2.9041 -3.4820
H 3.2010 0.6609 2.6269
C -1.2121 1.5944 2.0931
H -0.4708 -2.7811 1.1090
H -4.0889 2.4835 -1.0311
C -0.2307 0.8341 1.1650
C -2.2630 2.1849 -3.2470
H 2.2395 -1.2671 3.9165
H -2.2694 3.1493 -2.7358
H -4.5290 0.8192 -0.5793
H 2.5163 -3.8345 -4.0326
H -0.8110 -1.2559 -1.5921
H 2.5470 1.8105 3.8050
C 2.3144 1.2439 2.9037
Cl -2.3029 -0.8954 0.6973
C -0.1147 -0.7121 -0.9520
H -3.0064 2.2046 -4.0446
H 0.4653 1.5491 0.7219
C 0.6572 0.1699 -1.9262
H -1.7970 2.0275 -0.3107
C -0.9595 0.1942 -0.0294
O 1.5405 1.0070 -1.3438
P -2.6531 0.8054 -2.1134
H -1.5420 0.9151 2.8776
C 1.4439 -0.5690 4.2041
H 0.5454 -1.1394 4.4317
H 2.1057 1.9449 2.0990
H 3.5929 -2.8483 -3.0152
H 2.6986 -1.7072 -1.2762

Harmonic vibrations (cm^-1): 45, 49, 54, 56, 65, 74, 83, 86, 92, 98, 106, 140, 146, 153, 162, 176, 195, 200, 207, 217, 221, 231, 232, 245, 251, 255, 266, 276, 287, 294, 298, 315, 325, 332, 349, 366, 397, 422, 429, 448, 462, 464, 497, 511, 530, 564, 583, 606, 624, 644, 659, 696, 710, 721, 724, 765, 801, 816, 833, 837, 860, 882, 884, 888, 911, 920, 968, 973, 983, 1002, 1026, 1029, 1058, 1059, 1070, 1109, 1110, 1117, 1124, 1138, 1172, 1184, 1188, 1189, 1197, 1216, 1221, 1269, 1278, 1298, 1314, 1316, 1327, 1331, 1334, 1349, 1372, 1386, 1394, 1399, 1410, 1419, 1424, 1448, 1461, 1467, 1472, 1475, 1476, 1484, 1484, 1489, 1495, 1501, 1502, 1503, 1510, 1519, 1523, 1657, 1761, 1802, 2985, 2989, 3016, 3022, 3052, 3057, 3063, 3064, 3076, 3079, 3084, 3086, 3103, 3104, 3110, 3127, 3130, 3133, 3134, 3136, 3149, 3162, 3168, 3504, 3537, 3597, 3606, 3750
Zero-point energy: 1135.5 kJ/mol
Entropy at 298.15 K (vibrations below 60 cm^-1 counted as 60): 768.7 J/(mol K)
Rotational constants (GHz): 0.222, 0.203, 0.136

COC(=O)n1nc(SC)c(/C(O)=N/c2cnnnc2F)n1, C9H8FN7O3S

29
COC(=O)n1nc(SC)c(/C(O)=N/c2cnnnc2F)n1
N -1.8621 -5.0718 2.2417
N -1.1029 -5.9398 1.6131
C 0.0486 0.0978 0.0435
N 1.1589 0.8145 0.0488
H -4.3294 1.7906 -1.6234
H 3.9175 4.0872 -1.4461
C 3.8241 3.8352 -0.3940
O 1.2865 4.1210 -1.1128
O 1.2394 -1.7544 0.9453
C -1.8260 -3.7793 1.8996
O 2.8693 2.7718 -0.2279
C -1.0119 0.8863 -0.4817
N -1.0180 -1.9497 0.5200
H -2.4832 -3.1190 2.4476
H -2.7523 2.1842 -2.3499
C 0.0649 -1.2801 0.5174
H 4.7549 3.4429 -0.0046
C -0.9973 -3.2866 0.9077
N -0.5187 2.0773 -0.7870
C 1.6561 3.0897 -0.6432
H -3.1556 2.7852 -0.7272
H 1.9088 -1.0635 0.8436
N 0.7805 1.9842 -0.4518
F 0.5395 -3.9816 -0.7226
H 3.5054 4.7102 0.1646
C -0.2557 -4.2878 0.2880
N -0.3029 -5.5514 0.6234
C -3.2748 1.9618 -1.4246
S -2.6635 0.4252 -0.7074

Harmonic vibrations (cm^-1): 26, 34, 41, 46, 81, 82, 102, 105, 110, 142, 168, 173, 185, 190, 219, 253, 292, 294, 309, 337, 363, 369, 449, 495, 512, 550, 562, 586, 608, 620, 637, 673, 682, 734, 766, 771, 782, 793, 831, 851, 929, 958, 982, 983, 1001, 1024, 1024, 1089, 1127, 1189, 1209, 1220, 1248, 1257, 1294, 1314, 1318, 1341, 1360, 1364, 1410, 1450, 1469, 1482, 1484, 1499, 1499, 1508, 1555, 1561, 1611, 1754, 1852, 3062, 3075, 3163, 3163, 3164, 3197, 3206, 3730
Zero-point energy: 508.1 kJ/mol
Entropy at 298.15 K (vibrations below 60 cm^-1 counted as 60): 608.7 J/(mol K)
Rotational constants (GHz): 0.527, 0.143, 0.119

COC(=O)n1nc(SC)c(/C(O)=N\c2cnnnc2F)n1, C9H8FN7O3S

29
COC(=O)n1nc(SC)c(/C(O)=N\c2cnnnc2F)n1
C -1.3740 3.4051 2.9992
C 1.8971 -0.2045 1.4896
N 0.0331 1.3000 1.7838
O 2.4943 0.2267 2.4267
N 1.0675 -2.7020 -3.1739
O 2.2517 -1.1611 0.6560
H -1.9981 -3.0596 -2.1621
S -2.2535 2.7154 1.5872
N 1.1856 -1.3728 -3.1713
H 3.7030 -2.4574 0.1496
H -1.2289 2.6497 3.7651
C -1.0994 1.5057 1.1264
C 3.5451 -1.7270 0.9327
N -0.0579 -3.2722 -2.8198
N -2.1460 -0.3722 -2.0128
C -1.0997 -2.5240 -2.4334
H -2.0089 4.2031 3.3755
H -3.8530 1.0089 -1.5007
N 0.6154 0.2979 1.1064
C 0.1779 -0.6393 -2.7871
C -1.1488 0.5853 0.0374
H 3.5409 -2.1966 1.9120
C -1.0466 -1.1459 -2.3600
C -2.1621 0.3995 -1.0015
H -0.4134 3.8061 2.6913
N -0.0527 -0.1574 0.0631
O -3.2359 1.1670 -0.7748
H 4.3027 -0.9500 0.9006
F 0.3646 0.6717 -2.8051

Harmonic vibrations (cm^-1): 12, 32, 41, 47, 75, 86, 95, 110, 123, 139, 150, 169, 178, 212, 217, 274, 306, 312, 317, 335, 366, 377, 422, 469, 531, 553, 560, 588, 600, 635, 643, 661, 671, 705, 737, 768, 772, 789, 821, 843, 931, 951, 985, 986, 1003, 1026, 1033, 1092, 1135, 1189, 1198, 1213, 1250, 1256, 1291, 1318, 1324, 1350, 1361, 1371, 1401, 1449, 1467, 1468, 1482, 1485, 1500, 1507, 1550, 1561, 1611, 1739, 1854, 3063, 3075, 3163, 3163, 3166, 3198, 3207, 3767
Zero-point energy: 507.7 kJ/mol
Entropy at 298.15 K (vibrations below 60 cm^-1 counted as 60): 605.8 J/(mol K)
Rotational constants (GHz): 0.385, 0.243, 0.164